Electron affinities of radicals, calculated (gas phase, 298.15 K, from a machine-learned potential, ±2 kJ/mol):

| radical | anion | electron affinity (kJ/mol) |
| --- | --- | --- |
| CP(C)[CH]C(=O)C(=O)CCCl | CP(C)[CH-]C(=O)C(=O)CCCl | 254.8 |
| CP(C)CC(=O)C(=O)[CH]CCl | CP(C)CC(=O)C(=O)[CH-]CCl | 284.8 |